**Calculated dissociation curves of [C-]#[N+]CC(N)=O and hydrogen chloride (Cl), O···Cl (gas phase, molecules kept rigid in the shapes that they have in contact, zero with the same shapes far apart, ±0.4 kJ/mol)**

distance (Å): interaction energy (kJ/mol)
2.63: -12
2.83: -32
3.03: -37
3.23: -34
3.43: -30
3.73: -22
4.03: -15
4.53: -8
5.03: -4
6.03: -1
7.03: 0
9.03: 0